Calculated reaction thermochemistry (isolated molecules, 298.15 K, ±1 kcal/mol):

reaction: type | ΔH (kcal/mol) | ΔG (kcal/mol) | log10 K
- C=CC(NC=Cc1ccc(Cl)cc1)c1cccs1 + water (O) -> OCCC(NC=Cc1ccc(Cl)cc1)c1cccs1: addition of water to the C=C bond | -10.0 | 1.3 | -0.9